**Conformers (computed, gas phase, atoms numbered as in the SMILES, hydrogens last, ±0.1 kcal/mol)**

C1C[C@H](OC2CCSCC2)N[C@H]2CNCN[C@H]2C1:

{"conformer": "1", "shape": "C2-C3-O4-C5 168°; C3-O4-C5-C6 166°", "delta_e_kcal_per_mol": 0.00}
{"conformer": "2", "shape": "C2-C3-O4-C5 176°; C3-O4-C5-C6 -120°", "delta_e_kcal_per_mol": 0.07}
{"conformer": "3", "shape": "C2-C3-O4-C5 162°; C3-O4-C5-C6 -91°", "delta_e_kcal_per_mol": 0.74}
{"conformer": "4", "shape": "C2-C3-O4-C5 171°; C3-O4-C5-C6 96°", "delta_e_kcal_per_mol": 1.93}

C1C[C@H](OC2CCSCC2)N[C@H]2CNCN[C@@H]2C1:

{"conformer": "1", "shape": "C2-C3-O4-C5 170°; C3-O4-C5-C6 -82°", "delta_e_kcal_per_mol": 0.00}
{"conformer": "2", "shape": "C2-C3-O4-C5 169°; C3-O4-C5-C6 113°", "delta_e_kcal_per_mol": 1.97}
{"conformer": "3", "shape": "C2-C3-O4-C5 -76°; C3-O4-C5-C6 -113°", "delta_e_kcal_per_mol": 3.36}
{"conformer": "4", "shape": "C2-C3-O4-C5 150°; C3-O4-C5-C6 62°", "delta_e_kcal_per_mol": 3.80}

C1C[C@H](OC2CCSCC2)N[C@@H]2CNCN[C@H]2C1:

{"conformer": "1", "shape": "C2-C3-O4-C5 88°; C3-O4-C5-C6 86°; O4 on C5 axial; N11 on C12 equatorial; C18 on C17 equatorial", "delta_e_kcal_per_mol": 0.00}
{"conformer": "2", "shape": "C2-C3-O4-C5 172°; C3-O4-C5-C6 105°; O4 on C5 axial; N11 on C12 equatorial; C18 on C17 equatorial", "delta_e_kcal_per_mol": 0.25}
{"conformer": "3", "shape": "C2-C3-O4-C5 160°; C3-O4-C5-C6 151°; O4 on C5 axial; N11 on C12 equatorial; C18 on C17 equatorial", "delta_e_kcal_per_mol": 0.55}
{"conformer": "4", "shape": "C2-C3-O4-C5 -49°; C3-O4-C5-C6 156°; O4 on C5 axial; N11 on C12 equatorial; C18 on C17 equatorial", "delta_e_kcal_per_mol": 0.91}
{"conformer": "5", "shape": "C2-C3-O4-C5 55°; C3-O4-C5-C6 62°; O4 on C5 equatorial; N11 on C12 equatorial; C18 on C17 equatorial", "delta_e_kcal_per_mol": 1.50}

C1C[C@H](OC2CCSCC2)N[C@@H]2CNCN[C@@H]2C1:

{"conformer": "1", "shape": "C2-C3-O4-C5 173°; C3-O4-C5-C6 -73°; O4 on C5 equatorial; N11 on C12 equatorial; C18 on C17 axial", "delta_e_kcal_per_mol": 0.00}
{"conformer": "2", "shape": "C2-C3-O4-C5 164°; C3-O4-C5-C6 146°", "delta_e_kcal_per_mol": 0.09}
{"conformer": "3", "shape": "C2-C3-O4-C5 85°; C3-O4-C5-C6 -151°; O4 on C5 equatorial; N11 on C12 equatorial; C18 on C17 axial", "delta_e_kcal_per_mol": 1.04}

CP(C)C1OCCO1:

{"conformer": "1", "shape": "C1-P2-C4-O5 -65°", "delta_e_kcal_per_mol": 0.00}
{"conformer": "2", "shape": "C1-P2-C4-O5 -47°", "delta_e_kcal_per_mol": 0.23}

C=C/C=C\C(=O)C1CC1:

{"conformer": "1", "shape": "C1-C2-C3-C4 180°; C3-C4-C5-O6 2°; C4-C5-C7-C8 149°", "delta_e_kcal_per_mol": 0.00}
{"conformer": "2", "shape": "C1-C2-C3-C4 180°; C3-C4-C5-O6 0°; C4-C5-C7-C8 35°", "delta_e_kcal_per_mol": 1.92}
{"conformer": "3", "shape": "C1-C2-C3-C4 -179°; C3-C4-C5-O6 -143°; C4-C5-C7-C8 159°", "delta_e_kcal_per_mol": 1.97}
{"conformer": "4", "shape": "C1-C2-C3-C4 -40°; C3-C4-C5-O6 141°; C4-C5-C7-C8 -144°", "delta_e_kcal_per_mol": 4.73}